**Conformers (calculated, gas phase, atoms numbered as in the SMILES, hydrogens last, from a machine-learned potential, ±0.4 kJ/mol)**

**C/N=C\C=C/P(C)C**

{"conformer": "1", "shape": "N2-C3-C4-C5 179°; C4-C5-P6-C7 133°", "relative_energy_kj_per_mol": 0.00}
{"conformer": "2", "shape": "N2-C3-C4-C5 176°; C4-C5-P6-C7 -121°", "relative_energy_kj_per_mol": 0.13}
{"conformer": "3", "shape": "N2-C3-C4-C5 170°; C4-C5-P6-C7 -174°", "relative_energy_kj_per_mol": 1.03}
{"conformer": "4", "shape": "N2-C3-C4-C5 170°; C4-C5-P6-C7 -175°", "relative_energy_kj_per_mol": 1.05}

**C/N=C/C=C/[Si](C)(C)C**

{"conformer": "1", "shape": "N2-C3-C4-C5 180°; C4-C5-Si6-C7 121°", "relative_energy_kj_per_mol": 0.00}
{"conformer": "2", "shape": "N2-C3-C4-C5 4°; C4-C5-Si6-C7 -120°", "relative_energy_kj_per_mol": 11.86}

**C/N=C/C=C\[Si](C)(C)C**

{"conformer": "1", "shape": "N2-C3-C4-C5 -179°; C4-C5-Si6-C7 60°", "relative_energy_kj_per_mol": 0.00}
{"conformer": "2", "shape": "N2-C3-C4-C5 8°; C4-C5-Si6-C7 -69°", "relative_energy_kj_per_mol": 6.04}

**COC(=O)/C=C/C=N/C(C)C**

{"conformer": "1", "shape": "C1-O2-C3-O4 0°; O2-C3-C5-C6 -180°; C5-C6-C7-N8 -180°; C7-N8-C9-C10 119°", "relative_energy_kj_per_mol": 0.00}
{"conformer": "2", "shape": "C1-O2-C3-O4 0°; O2-C3-C5-C6 0°; C5-C6-C7-N8 180°; C7-N8-C9-C10 -120°", "relative_energy_kj_per_mol": 1.33}
{"conformer": "3", "shape": "C1-O2-C3-O4 0°; O2-C3-C5-C6 179°; C5-C6-C7-N8 0°; C7-N8-C9-C10 -119°", "relative_energy_kj_per_mol": 8.77}
{"conformer": "4", "shape": "C1-O2-C3-O4 0°; O2-C3-C5-C6 -180°; C5-C6-C7-N8 180°; C7-N8-C9-C10 63°", "relative_energy_kj_per_mol": 13.14}

**COC(=O)/C=C/C=N\C(C)C**

{"conformer": "1", "shape": "C1-O2-C3-O4 0°; O2-C3-C5-C6 -179°; C5-C6-C7-N8 179°; C7-N8-C9-C10 -90°", "relative_energy_kj_per_mol": 0.00}
{"conformer": "2", "shape": "C1-O2-C3-O4 0°; O2-C3-C5-C6 1°; C5-C6-C7-N8 180°; C7-N8-C9-C10 -92°", "relative_energy_kj_per_mol": 2.67}
{"conformer": "3", "shape": "C1-O2-C3-O4 0°; O2-C3-C5-C6 1°; C5-C6-C7-N8 179°; C7-N8-C9-C10 149°", "relative_energy_kj_per_mol": 2.72}
{"conformer": "4", "shape": "C1-O2-C3-O4 0°; O2-C3-C5-C6 178°; C5-C6-C7-N8 -45°; C7-N8-C9-C10 -132°", "relative_energy_kj_per_mol": 13.37}
{"conformer": "5", "shape": "C1-O2-C3-O4 0°; O2-C3-C5-C6 -179°; C5-C6-C7-N8 180°; C7-N8-C9-C10 -64°", "relative_energy_kj_per_mol": 16.64}

**COC(=O)/C=C/C=N\C1CCC1**

{"conformer": "1", "shape": "C1-O2-C3-O4 0°; O2-C3-C5-C6 180°; C5-C6-C7-N8 -178°; C7-N8-C9-C10 -177°", "relative_energy_kj_per_mol": 0.00}
{"conformer": "2", "shape": "C1-O2-C3-O4 0°; O2-C3-C5-C6 0°; C5-C6-C7-N8 179°; C7-N8-C9-C10 177°", "relative_energy_kj_per_mol": 2.73}
{"conformer": "3", "shape": "C1-O2-C3-O4 0°; O2-C3-C5-C6 179°; C5-C6-C7-N8 179°; C7-N8-C9-C10 173°", "relative_energy_kj_per_mol": 5.47}
{"conformer": "4", "shape": "C1-O2-C3-O4 0°; O2-C3-C5-C6 0°; C5-C6-C7-N8 178°; C7-N8-C9-C10 -89°", "relative_energy_kj_per_mol": 8.15}